# Calculated tautomers (isolated molecules, 298.15 K, ±0.5 kcal/mol)

tautomer A                 tautomer B                 ΔH (A to B) (kcal/mol)  ΔG (A to B) (kcal/mol)
O=C1C=CN=CC1C1CC1          Oc1ccncc1C1CC1             -22.8                   -22.1
O=c1cc[nH]cc1C1CC1         Oc1ccncc1C1CC1             -4.0                    -3.6
CN(C)C=C(O)C=CCc1ccccc1    CN(C)CC(=O)C=CCc1ccccc1    -4.4                    -4.5
CN(C)C=C(O)CC=Cc1ccccc1    CN(C)CC(=O)C=CCc1ccccc1    -5.2                    -5.1
CN(C)CC(O)=CC=Cc1ccccc1    CN(C)CC(=O)C=CCc1ccccc1    -0.2                    -0.7
CN(C)CC(=O)CC=Cc1ccccc1    CN(C)CC(=O)C=CCc1ccccc1    0.7                     0.9
CC(=NO)c1ccc(C(F)(F)F)cc1  CC(N=O)c1ccc(C(F)(F)F)cc1  19.0                    18.6
C=C(O)C1CC(=O)N(C=O)C1     CC(=O)C1CC(=O)N(C=O)C1     -10.2                   -11.0
C=C(O)C1C=C(O)N(C=O)C1     CC(=O)C1CC(=O)N(C=O)C1     -29.6                   -30.9
CC(=O)C1C=C(O)N(C=O)C1     CC(=O)C1CC(=O)N(C=O)C1     -18.0                   -18.6
CC(O)=C1CC(=O)N(C=O)C1     CC(=O)C1CC(=O)N(C=O)C1     -8.8                    -9.0
C=CCC(O)C(O)C=S            CCCC(=O)C(=O)CS            -24.7                   -25.7
C=CCC(=O)C(O)CS            CCCC(=O)C(=O)CS            -10.0                   -11.0
C=CC=C(O)C(O)CS            CCCC(=O)C(=O)CS            -16.5                   -17.2
CC=CC(=O)C(O)CS            CCCC(=O)C(=O)CS            -5.9                    -6.5
COC(=O)C(=O)CCC(N)=O       COC(=O)C(O)C=CC(N)=O       8.2                     7.8
COC(=O)C(O)=CCC(=N)O       COC(=O)C(O)C=CC(N)=O       -6.1                    -7.6
COC(O)=C(O)C=CC(=N)O       COC(=O)C(O)C=CC(N)=O       -32.5                   -33.0
COC(=O)C(=O)CC=C(N)O       COC(=O)C(O)C=CC(N)=O       -11.6                   -13.1